Electron affinities of radicals, calculated (isolated molecules, 298.15 K, ±0.02 eV)

radical	anion	electron affinity (eV)
C1CC2SCCC2C[N]1	C1CC2SCCC2C[N-]1	1.050
[O]OC(=O)c1ccccc1	O=C(O[O-])c1ccccc1	2.396
[O]C(=O)c1cccc(NCCl)c1	O=C([O-])c1cccc(NCCl)c1	3.714